## Geometry, calculated (isolated molecules, Å, at the energy minimum)

### CC(C)[C@@]1([Si](C)(C)C)C[C@H]2CSCS[C@@]2(Cl)C1, C13H25ClS2Si

42
CC(C)[C@@]1([Si](C)(C)C)C[C@H]2CSCS[C@@]2(Cl)C1
C 2.643 -0.967 0.432
C 1.855 0.017 -0.431
C 2.306 -0.135 -1.881
C 0.316 -0.072 -0.247
Si -0.533 -1.608 -1.004
C -0.586 -1.542 -2.877
C -2.317 -1.647 -0.424
C 0.241 -3.230 -0.479
C -0.044 0.034 1.269
C -1.198 1.024 1.366
C -1.531 1.560 2.751
S -0.223 2.505 3.559
C -0.066 3.782 2.304
S 0.508 3.167 0.712
C -0.842 2.054 0.290
Cl -2.319 3.010 -0.145
C -0.375 1.184 -0.879
H 3.709 -0.759 0.339
H 2.481 -1.995 0.115
H 2.387 -0.894 1.487
H 2.130 1.024 -0.099
H 2.215 -1.172 -2.210
H 3.356 0.144 -1.978
H 1.731 0.485 -2.569
H 0.371 -1.789 -3.333
H -0.889 -0.562 -3.248
H -1.321 -2.266 -3.235
H -2.804 -2.515 -0.874
H -2.883 -0.765 -0.728
H -2.404 -1.752 0.659
H 1.196 -3.413 -0.971
H 0.403 -3.280 0.599
H -0.430 -4.048 -0.750
H -0.308 -0.924 1.724
H 0.803 0.434 1.827
H -2.110 0.544 1.000
H -1.746 0.727 3.421
H -2.425 2.183 2.698
H 0.686 4.490 2.646
H -1.013 4.305 2.172
H -1.261 0.929 -1.463
H 0.291 1.736 -1.543

Rotational constants (GHz): 0.497, 0.234, 0.218

### CC(C)[C@@]1([Si](C)(C)C)C[C@H]2CSCS[C@]2(Cl)C1, C13H25ClS2Si

42
CC(C)[C@@]1([Si](C)(C)C)C[C@H]2CSCS[C@]2(Cl)C1
C -1.330 -2.562 -0.953
C -0.423 -1.434 -1.445
C -0.951 -0.933 -2.786
C -0.198 -0.303 -0.404
Si -1.686 0.859 -0.100
C -1.324 1.915 1.408
C -3.295 -0.037 0.239
C -1.959 2.052 -1.521
C 0.280 -0.912 0.953
C 1.452 -0.048 1.407
C 2.327 -0.627 2.498
S 3.574 0.557 3.071
C 4.391 0.911 1.506
S 3.342 1.616 0.214
C 2.163 0.269 0.090
Cl 3.004 -1.229 -0.519
C 1.006 0.599 -0.848
H -1.337 -3.368 -1.687
H -2.356 -2.223 -0.829
H -0.997 -2.984 -0.007
H 0.565 -1.872 -1.621
H -1.998 -0.636 -2.704
H -0.896 -1.727 -3.530
H -0.390 -0.079 -3.166
H -1.184 1.325 2.314
H -0.447 2.551 1.279
H -2.178 2.574 1.577
H -3.706 -0.503 -0.657
H -3.188 -0.809 1.002
H -4.029 0.687 0.599
H -1.042 2.572 -1.805
H -2.676 2.813 -1.203
H -2.359 1.571 -2.411
H -0.501 -0.951 1.715
H 0.632 -1.934 0.799
H 1.074 0.916 1.754
H 2.808 -1.546 2.168
H 1.729 -0.853 3.382
H 4.873 0.015 1.116
H 5.153 1.658 1.718
H 0.792 1.664 -0.723
H 1.284 0.447 -1.889

Rotational constants (GHz): 0.529, 0.225, 0.205

### CNc1nnsc1CCC[C@@H]1CCS[C@@H]2SCC[C@@H]12, C13H21N3S3

40
CNc1nnsc1CCC[C@@H]1CCS[C@@H]2SCC[C@@H]12
C -1.854 -4.759 -2.079
N -1.371 -3.389 -1.960
C -1.880 -2.616 -0.931
N -2.454 -3.224 0.145
N -2.842 -2.399 1.066
S -2.517 -0.821 0.634
C -1.825 -1.237 -0.851
C -1.216 -0.296 -1.842
C 0.316 -0.374 -1.864
C 0.962 -0.088 -0.511
C 0.626 1.269 0.111
C 0.983 2.420 -0.837
C 0.681 3.808 -0.287
S 1.591 4.184 1.232
C 0.951 2.755 2.121
S 1.579 2.682 3.820
C 1.768 0.864 3.780
C 1.060 0.381 2.518
C 1.339 1.438 1.454
H -1.382 -5.209 -2.947
H -1.569 -5.319 -1.194
H -2.940 -4.819 -2.183
H -1.342 -2.894 -2.836
H -1.539 0.724 -1.629
H -1.602 -0.533 -2.838
H 0.688 0.315 -2.623
H 0.614 -1.377 -2.177
H 0.668 -0.878 0.182
H 2.049 -0.159 -0.619
H -0.453 1.312 0.311
H 2.047 2.356 -1.083
H 0.430 2.304 -1.772
H -0.388 3.919 -0.089
H 0.966 4.576 -1.005
H -0.138 2.845 2.148
H 2.829 0.621 3.748
H 1.337 0.446 4.687
H -0.016 0.306 2.691
H 1.424 -0.606 2.235
H 2.420 1.473 1.274

Rotational constants (GHz): 0.554, 0.149, 0.132